Bond dissociation enthalpies (computed, isolated molecules, 298.15 K, some bonds left out, ±0.5 kcal/mol):

Cc1ccc(CS)cc1:

{"bond": "C-H", "radicals_formed": "Cc1[c]cc(CS)cc1 + [H]", "bond_dissociation_enthalpy_kcal_per_mol": 112.6}
{"bond": "C-H", "radicals_formed": "Cc1c[c]c(CS)cc1 + [H]", "bond_dissociation_enthalpy_kcal_per_mol": 112.6}
{"bond": "C-C", "radicals_formed": "[CH3] + SCc1cc[c]cc1", "bond_dissociation_enthalpy_kcal_per_mol": 103.4}
{"bond": "C-C", "radicals_formed": "Cc1cc[c]cc1 + [CH2]S", "bond_dissociation_enthalpy_kcal_per_mol": 96.6}
{"bond": "C-H", "radicals_formed": "[CH2]c1ccc(CS)cc1 + [H]", "bond_dissociation_enthalpy_kcal_per_mol": 89.2}
{"bond": "S-H", "radicals_formed": "Cc1ccc(C[S])cc1 + [H]", "bond_dissociation_enthalpy_kcal_per_mol": 87.4}
{"bond": "C-H", "radicals_formed": "Cc1ccc([CH]S)cc1 + [H]", "bond_dissociation_enthalpy_kcal_per_mol": 83.9}
{"bond": "C-S", "radicals_formed": "[CH2]c1ccc(C)cc1 + [SH]", "bond_dissociation_enthalpy_kcal_per_mol": 62.1}

CN(c1ccccc1)c1ccc2ccccc2n1:

{"bond": "C-H", "radicals_formed": "CN(c1ccccc1)c1ccc2ccc[c]c2n1 + [H]", "bond_dissociation_enthalpy_kcal_per_mol": 114.5}
{"bond": "C-H", "radicals_formed": "CN(c1[c]cccc1)c1ccc2ccccc2n1 + [H]", "bond_dissociation_enthalpy_kcal_per_mol": 113.3}
{"bond": "C-H", "radicals_formed": "CN(c1cc[c]cc1)c1ccc2ccccc2n1 + [H]", "bond_dissociation_enthalpy_kcal_per_mol": 113.2}
{"bond": "C-H", "radicals_formed": "CN(c1ccccc1)c1ccc2c[c]ccc2n1 + [H]", "bond_dissociation_enthalpy_kcal_per_mol": 113.1}
{"bond": "C-H", "radicals_formed": "CN(c1ccccc1)c1ccc2[c]cccc2n1 + [H]", "bond_dissociation_enthalpy_kcal_per_mol": 112.5}
{"bond": "C-H", "radicals_formed": "CN(c1ccccc1)c1ccc2cc[c]cc2n1 + [H]", "bond_dissociation_enthalpy_kcal_per_mol": 112.4}
{"bond": "C-H", "radicals_formed": "CN(c1c[c]ccc1)c1ccc2ccccc2n1 + [H]", "bond_dissociation_enthalpy_kcal_per_mol": 112.4}
{"bond": "C-H", "radicals_formed": "CN(c1ccccc1)c1c[c]c2ccccc2n1 + [H]", "bond_dissociation_enthalpy_kcal_per_mol": 112.3}
{"bond": "C-H", "radicals_formed": "CN(c1ccccc1)c1[c]cc2ccccc2n1 + [H]", "bond_dissociation_enthalpy_kcal_per_mol": 111.7}
{"bond": "C-H", "radicals_formed": "[CH2]N(c1ccccc1)c1ccc2ccccc2n1 + [H]", "bond_dissociation_enthalpy_kcal_per_mol": 91.8}
{"bond": "C-N", "radicals_formed": "C[N]c1ccc2ccccc2n1 + [c]1ccccc1", "bond_dissociation_enthalpy_kcal_per_mol": 90.6}
{"bond": "C-N", "radicals_formed": "C[N]c1ccccc1 + [c]1ccc2ccccc2n1", "bond_dissociation_enthalpy_kcal_per_mol": 87.5}
{"bond": "C-N", "radicals_formed": "[CH3] + c1ccc([N]c2ccc3ccccc3n2)cc1", "bond_dissociation_enthalpy_kcal_per_mol": 70.9}

N#CC1=CC1:

{"bond": "C-C", "radicals_formed": "[C]#N + [C]1=CC1", "bond_dissociation_enthalpy_kcal_per_mol": 129.2}
{"bond": "C-H", "radicals_formed": "N#CC1=[C]C1 + [H]", "bond_dissociation_enthalpy_kcal_per_mol": 110.6}
{"bond": "C-H", "radicals_formed": "N#CC1=C[CH]1 + [H]", "bond_dissociation_enthalpy_kcal_per_mol": 95.1}

COC(=O)C1CCCCC1NC(C)=O:

{"bond": "N-H", "radicals_formed": "COC(=O)C1CCCCC1[N]C(C)=O + [H]", "bond_dissociation_enthalpy_kcal_per_mol": 106.8}
{"bond": "C-O", "radicals_formed": "C[O] + CC(=O)NC1CCCCC1[C]=O", "bond_dissociation_enthalpy_kcal_per_mol": 100.7}
{"bond": "C-H", "radicals_formed": "COC(=O)C1CCC[CH]C1NC(C)=O + [H]", "bond_dissociation_enthalpy_kcal_per_mol": 99.6}
{"bond": "C-H", "radicals_formed": "COC(=O)C1[CH]CCCC1NC(C)=O + [H]", "bond_dissociation_enthalpy_kcal_per_mol": 99.6}
{"bond": "C-H", "radicals_formed": "[CH2]OC(=O)C1CCCCC1NC(C)=O + [H]", "bond_dissociation_enthalpy_kcal_per_mol": 99.6}
{"bond": "C-H", "radicals_formed": "COC(=O)C1C[CH]CCC1NC(C)=O + [H]", "bond_dissociation_enthalpy_kcal_per_mol": 99.3}
{"bond": "C-H", "radicals_formed": "COC(=O)C1CC[CH]CC1NC(C)=O + [H]", "bond_dissociation_enthalpy_kcal_per_mol": 99.1}
{"bond": "C-H", "radicals_formed": "[CH2]C(=O)NC1CCCCC1C(=O)OC + [H]", "bond_dissociation_enthalpy_kcal_per_mol": 98.4}
{"bond": "C-N", "radicals_formed": "COC(=O)C1[CH]CCCC1 + CC([NH])=O", "bond_dissociation_enthalpy_kcal_per_mol": 98.1}
{"bond": "C-N", "radicals_formed": "COC(=O)C1CCCCC1[NH] + C[C]=O", "bond_dissociation_enthalpy_kcal_per_mol": 97.5}
{"bond": "C-H", "radicals_formed": "COC(=O)C1CCCC[C]1NC(C)=O + [H]", "bond_dissociation_enthalpy_kcal_per_mol": 95.4}
{"bond": "C-C", "radicals_formed": "CO[C]=O + CC(=O)NC1[CH]CCCC1", "bond_dissociation_enthalpy_kcal_per_mol": 94.1}
{"bond": "C-H", "radicals_formed": "COC(=O)[C]1CCCCC1NC(C)=O + [H]", "bond_dissociation_enthalpy_kcal_per_mol": 92.0}
{"bond": "C-C", "radicals_formed": "COC(=O)C1CCCCC1N[C]=O + [CH3]", "bond_dissociation_enthalpy_kcal_per_mol": 88.3}
{"bond": "C-O", "radicals_formed": "[CH3] + CC(=O)NC1CCCCC1C([O])=O", "bond_dissociation_enthalpy_kcal_per_mol": 87.9}

CC(C)C1COC(C(C)(C)C)C1:

{"bond": "C-H", "radicals_formed": "[CH2]C(C)(C)C1CC(C(C)C)CO1 + [H]", "bond_dissociation_enthalpy_kcal_per_mol": 102.0}
{"bond": "C-H", "radicals_formed": "[CH2]C(C)C1COC(C(C)(C)C)C1 + [H]", "bond_dissociation_enthalpy_kcal_per_mol": 101.9}
{"bond": "C-H", "radicals_formed": "CC(C)C1[CH]C(C(C)(C)C)OC1 + [H]", "bond_dissociation_enthalpy_kcal_per_mol": 97.8}
{"bond": "C-H", "radicals_formed": "C[C](C)C1COC(C(C)(C)C)C1 + [H]", "bond_dissociation_enthalpy_kcal_per_mol": 97.6}
{"bond": "C-H", "radicals_formed": "CC(C)[C]1COC(C(C)(C)C)C1 + [H]", "bond_dissociation_enthalpy_kcal_per_mol": 97.0}
{"bond": "C-H", "radicals_formed": "CC(C)C1[CH]OC(C(C)(C)C)C1 + [H]", "bond_dissociation_enthalpy_kcal_per_mol": 93.2}
{"bond": "C-H", "radicals_formed": "CC(C)C1CO[C](C(C)(C)C)C1 + [H]", "bond_dissociation_enthalpy_kcal_per_mol": 92.8}
{"bond": "C-C", "radicals_formed": "[CH3] + C[CH]C1COC(C(C)(C)C)C1", "bond_dissociation_enthalpy_kcal_per_mol": 88.4}
{"bond": "C-C", "radicals_formed": "C[C](C)C1CC(C(C)C)CO1 + [CH3]", "bond_dissociation_enthalpy_kcal_per_mol": 87.7}
{"bond": "C-C", "radicals_formed": "C[CH]C + CC(C)(C)C1C[CH]CO1", "bond_dissociation_enthalpy_kcal_per_mol": 86.1}
{"bond": "C-C", "radicals_formed": "CC(C)C1C[CH]OC1 + C[C](C)C", "bond_dissociation_enthalpy_kcal_per_mol": 82.8}

O=C(Nc1nnn[nH]1)c1ccnc(CCO)n1:

{"bond": "C-N", "radicals_formed": "[NH]C(=O)c1ccnc(CCO)n1 + [c]1nnn[nH]1", "bond_dissociation_enthalpy_kcal_per_mol": 128.2}
{"bond": "C-H", "radicals_formed": "O=C(Nc1nnn[nH]1)c1[c]cnc(CCO)n1 + [H]", "bond_dissociation_enthalpy_kcal_per_mol": 117.4}
{"bond": "N-H", "radicals_formed": "O=C([N]c1nnn[nH]1)c1ccnc(CCO)n1 + [H]", "bond_dissociation_enthalpy_kcal_per_mol": 108.7}
{"bond": "C-H", "radicals_formed": "O=C(Nc1nnn[nH]1)c1c[c]nc(CCO)n1 + [H]", "bond_dissociation_enthalpy_kcal_per_mol": 108.1}
{"bond": "O-H", "radicals_formed": "[O]CCc1nccc(C(=O)Nc2nnn[nH]2)n1 + [H]", "bond_dissociation_enthalpy_kcal_per_mol": 107.5}
{"bond": "N-H", "radicals_formed": "O=C(NC1=NN=N[N]1)c1ccnc(CCO)n1 + [H]", "bond_dissociation_enthalpy_kcal_per_mol": 107.2}
{"bond": "C-C", "radicals_formed": "O=C(Nc1nnn[nH]1)c1ccn[c]n1 + [CH2]CO", "bond_dissociation_enthalpy_kcal_per_mol": 105.8}
{"bond": "C-C", "radicals_formed": "O=[C]Nc1nnn[nH]1 + OCCc1n[c]ccn1", "bond_dissociation_enthalpy_kcal_per_mol": 102.3}
{"bond": "C-N", "radicals_formed": "O=[C]c1ccnc(CCO)n1 + [NH]c1nnn[nH]1", "bond_dissociation_enthalpy_kcal_per_mol": 96.2}
{"bond": "C-H", "radicals_formed": "O=C(Nc1nnn[nH]1)c1ccnc(C[CH]O)n1 + [H]", "bond_dissociation_enthalpy_kcal_per_mol": 94.4}
{"bond": "C-H", "radicals_formed": "O=C(Nc1nnn[nH]1)c1ccnc([CH]CO)n1 + [H]", "bond_dissociation_enthalpy_kcal_per_mol": 90.9}
{"bond": "C-C", "radicals_formed": "[CH2]c1nccc(C(=O)Nc2nnn[nH]2)n1 + [CH2]O", "bond_dissociation_enthalpy_kcal_per_mol": 79.1}

N#CC=CCC(N)=O:

{"bond": "C-C", "radicals_formed": "[C]#N + [CH]=CCC(N)=O", "bond_dissociation_enthalpy_kcal_per_mol": 133.9}
{"bond": "N-H", "radicals_formed": "N#CC=CCC([NH])=O + [H]", "bond_dissociation_enthalpy_kcal_per_mol": 113.2}
{"bond": "C-H", "radicals_formed": "N#CC=[C]CC(N)=O + [H]", "bond_dissociation_enthalpy_kcal_per_mol": 110.9}
{"bond": "C-H", "radicals_formed": "N#C[C]=CCC(N)=O + [H]", "bond_dissociation_enthalpy_kcal_per_mol": 108.2}
{"bond": "C-C", "radicals_formed": "[CH]=CC#N + [CH2]C(N)=O", "bond_dissociation_enthalpy_kcal_per_mol": 101.6}
{"bond": "C-N", "radicals_formed": "N#CC=CC[C]=O + [NH2]", "bond_dissociation_enthalpy_kcal_per_mol": 100.2}
{"bond": "C-H", "radicals_formed": "N#CC=C[CH]C(N)=O + [H]", "bond_dissociation_enthalpy_kcal_per_mol": 81.2}
{"bond": "C-C", "radicals_formed": "[CH2]C=CC#N + N[C]=O", "bond_dissociation_enthalpy_kcal_per_mol": 70.7}